# Calculated bond lengths and angles (isolated molecules, atoms numbered as in the SMILES, hydrogens last)

## S[C@H]1C[C@@H]1/C=C/c1ccc(Cl)cc1

bond: length (Å)
- S1-C2: 1.777
- C2-C3: 1.498
- C3-C4: 1.509
- C4-C5: 1.469
- C5=C6: 1.339
- C6-C7: 1.465
- C7:C8: 1.397
- C8:C9: 1.389
- C9:C10: 1.386
- C10-Cl11: 1.731
- C10:C12: 1.391
- C12:C13: 1.386
- C4-C2: 1.513
- C13:C7: 1.400
- S1-H14: 1.339
- C2-H15: 1.081
- C3-H16: 1.080
- C3-H17: 1.080
- C4-H18: 1.081
- C5-H19: 1.086
- C6-H20: 1.085
- C8-H21: 1.082
- C9-H22: 1.080
- C12-H23: 1.080
- C13-H24: 1.081

angle: value (degrees)
- S1-C2-C3: 116.7
- S1-C2-C4: 120.0
- C3-C2-C4: 60.1
- C2-C3-C4: 60.4
- C3-C4-C5: 119.6
- C3-C4-C2: 59.4
- C5-C4-C2: 118.7
- C4-C5-C6: 123.6
- C5-C6-C7: 126.6
- C6-C7-C8: 118.8
- C6-C7-C13: 123.2
- C8-C7-C13: 117.9
- C7-C8-C9: 121.6
- C8-C9-C10: 119.0

## S[C@H]1C[C@@H]1/C=C\c1ccc(Cl)cc1

bond: length (Å)
- S1-C2: 1.778
- C2-C3: 1.498
- C3-C4: 1.504
- C4-C5: 1.474
- C5=C6: 1.341
- C6-C7: 1.470
- C7:C8: 1.399
- C8:C9: 1.387
- C9:C10: 1.389
- C10-Cl11: 1.731
- C10:C12: 1.388
- C12:C13: 1.389
- C4-C2: 1.516
- C13:C7: 1.399
- S1-H14: 1.339
- C2-H15: 1.080
- C3-H16: 1.079
- C3-H17: 1.081
- C4-H18: 1.081
- C5-H19: 1.085
- C6-H20: 1.084
- C8-H21: 1.082
- C9-H22: 1.080
- C12-H23: 1.080
- C13-H24: 1.081

angle: value (degrees)
- S1-C2-C3: 120.8
- S1-C2-C4: 115.7
- C3-C2-C4: 59.9
- C2-C3-C4: 60.7
- C3-C4-C5: 119.7
- C3-C4-C2: 59.5
- C5-C4-C2: 118.9
- C4-C5-C6: 126.3
- C5-C6-C7: 127.0
- C6-C7-C8: 119.3
- C6-C7-C13: 122.5
- C8-C7-C13: 118.2
- C7-C8-C9: 121.4
- C8-C9-C10: 119.1

## C1C[C@H]2COCNC[C@H]2N1

bond: length (Å)
- C1-C2: 1.519
- C2-C3: 1.538
- C3-C4: 1.518
- C4-O5: 1.415
- O5-C6: 1.421
- C6-N7: 1.429
- N7-C8: 1.454
- C8-C9: 1.525
- C9-N10: 1.466
- N10-C1: 1.458
- C9-C3: 1.554
- C1-H11: 1.089
- C1-H12: 1.099
- C2-H13: 1.088
- C2-H14: 1.092
- C3-H15: 1.091
- C4-H16: 1.097
- C4-H17: 1.091
- C6-H18: 1.087
- C6-H19: 1.095
- N7-H20: 1.011
- C8-H21: 1.093
- C8-H22: 1.091
- C9-H23: 1.100
- N10-H24: 1.011

angle: value (degrees)
- C2-C1-N10: 101.3
- C1-C2-C3: 103.4
- C2-C3-C4: 111.4
- C2-C3-C9: 104.5
- C4-C3-C9: 116.3
- C3-C4-O5: 113.4
- C4-O5-C6: 113.6
- O5-C6-N7: 117.1
- C6-N7-C8: 115.6
- N7-C8-C9: 115.8
- C8-C9-N10: 109.3
- C8-C9-C3: 116.8
- N10-C9-C3: 104.2
- C9-N10-C1: 106.8